## Electron affinities of radicals, calculated (isolated molecules, 298.15 K, from a machine-learned potential, ±0.6 kcal/mol)

radical,anion,electron affinity (kcal/mol)
Fc1nc2ccc([S])cc2[nH]1,Fc1nc2ccc([S-])cc2[nH]1,56.0
FC1=Nc2ccc(C3CC3)cc2[N]1,Fc1nc2ccc(C3CC3)cc2[n-]1,74.3
FC1=Nc2ccc(Cc3ccccc3)cc2[N]1,Fc1nc2ccc(Cc3ccccc3)cc2[n-]1,77.9
FC1=Nc2ccc(S)cc2[N]1,Fc1nc2ccc(S)cc2[n-]1,78.6
N#Cc1ccc2c(c1)[N]C(c1ccccc1)=N2,N#Cc1ccc2nc(-c3ccccc3)[n-]c2c1,87.4
FC1=Nc2ccc(C(F)(F)F)cc2[N]1,Fc1nc2ccc(C(F)(F)F)cc2[n-]1,89.2
N#Cc1ccc2c(c1)[N]C(Br)=N2,N#Cc1ccc2nc(Br)[n-]c2c1,95.5